## Isomers (calculated, gas phase, 298.15 K, ±1.1 kJ/mol)

### C6H11Cl

isomer: relative enthalpy (kJ/mol)
CC(C)[C@H]1C[C@@H]1Cl: 34
CCC1(Cl)CCC1: 10
C=CC[C@H](Cl)CC: 3
C=CCC[C@H](C)Cl: 0

### C7H10F2

FC(F)[C@H]1[C@H]2CCC[C@H]21: 3
FC(F)[C@@H]1[C@H]2CCC[C@H]21: 0